## Calculated electron affinities of radicals (isolated molecules, 298.15 K, ±1.7 kJ/mol)

radical,anion,electron affinity (kJ/mol)
[S]C=NCCl,[S-]C=NCCl,307.5